Bond dissociation enthalpy by substituent, computed (gas phase, 298.15 K, machine-learned potential, ±2 kJ/mol)

{"substituent": "acetyl", "molecule": "CC(=O)C(C=O)Cc1cccs1", "product": "CC(=O)C([C]=O)Cc1cccs1 + [H]", "bond_dissociation_enthalpy_kj_per_mol": 372.7}
{"substituent": "H", "molecule": "O=CCCc1cccs1", "product": "O=[C]CCc1cccs1 + [H]", "bond_dissociation_enthalpy_kj_per_mol": 373.6}
{"substituent": "aminomethyl", "molecule": "NCC(C=O)Cc1cccs1", "product": "NCC([C]=O)Cc1cccs1 + [H]", "bond_dissociation_enthalpy_kj_per_mol": 374.5}
{"substituent": "4-nitrophenyl", "molecule": "O=CC(Cc1cccs1)c1ccc([N+](=O)[O-])cc1", "product": "O=[C]C(Cc1cccs1)c1ccc([N+](=O)[O-])cc1 + [H]", "bond_dissociation_enthalpy_kj_per_mol": 376.9}
{"substituent": "4-cyanophenyl", "molecule": "N#Cc1ccc(C(C=O)Cc2cccs2)cc1", "product": "N#Cc1ccc(C([C]=O)Cc2cccs2)cc1 + [H]", "bond_dissociation_enthalpy_kj_per_mol": 376.9}